# Reaction enthalpies from bond strengths, computed (isolated molecules, 298.15 K, bond dissociation enthalpies in kJ/mol, ±2 kJ/mol)

O=C1CCC(S)CC1O + chloromethane (CCl) → methane (C) + O=C1CC(Cl)C(S)CC1O; broken H-C in O=C1CCC(S)CC1O 417, C-Cl in chloromethane (CCl) 350; formed H-C in methane (C) 438, C-Cl in O=C1CC(Cl)C(S)CC1O 352; ΔH 767 - 790 = -23 kJ/mol